Bond strengths (calculated, isolated molecules, 298.15 K, some bonds left out, from a machine-learned potential, ±0.5 kcal/mol)

C=CC1CN(SC)CCO1

bond	radicals formed	bond dissociation enthalpy (kcal/mol)
C-S	C=CC1CN([S])CCO1 + [CH3] (methyl radical)	58.4
N-S	C=CC1C[N]CCO1 + C[S]	61.8
C-H	C=C[C]1CN(SC)CCO1 + [H] (hydrogen atom)	84.0
C-H	C=CC1[CH]N(SC)CCO1 + [H] (hydrogen atom)	94.4
C-H	[CH2]SN1CCOC(C=C)C1 + [H] (hydrogen atom)	94.5
C-H	C=CC1CN(SC)[CH]CO1 + [H] (hydrogen atom)	94.9
C-H	C=CC1CN(SC)C[CH]O1 + [H] (hydrogen atom)	98.5
C-C	[CH]=C (vinyl radical) + CSN1C[CH]OCC1	99.5
C-H	C=[C]C1CN(SC)CCO1 + [H] (hydrogen atom)	109.7
C-H	[CH]=CC1CN(SC)CCO1 + [H] (hydrogen atom)	111.8

CC(=O)OC(C)(N)O

bond	radicals formed	bond dissociation enthalpy (kcal/mol)
C-C	CC(=O)O[C](N)O + [CH3] (methyl radical)	88.9
C-N	C[C](O)OC(C)=O + [NH2] (amino radical)	91.0
C-C	[CH3] (methyl radical) + CC(N)(O)O[C]=O	93.1
C-O	CC([O])=O + C[C](N)O	93.6
C-O	C[C]=O (acetyl radical) + CC(N)([O])O	98.3
C-H	[CH2]C(=O)OC(C)(N)O + [H] (hydrogen atom)	98.4
C-O	C[C](N)OC(C)=O + [OH] (hydroxyl radical)	100.8
C-H	[CH2]C(N)(O)OC(C)=O + [H] (hydrogen atom)	104.0
N-H	CC(=O)OC(C)([NH])O + [H] (hydrogen atom)	104.3
O-H	CC(=O)OC(C)(N)[O] + [H] (hydrogen atom)	108.1

CCC(F)OC(=O)n1nnnc1C

bond	radicals formed	bond dissociation enthalpy (kcal/mol)
C-C	[CH3] (methyl radical) + [CH2]C(F)OC(=O)n1nnnc1C	93.1
C-H	[CH2]c1nnnn1C(=O)OC(F)CC + [H] (hydrogen atom)	93.8
C-N	CCC(F)O[C]=O + CC1=NN=N[N]1	96.1
C-C	[CH2]C (ethyl radical) + Cc1nnnn1C(=O)O[CH]F	97.6
C-O	CCC([O])F + Cc1nnnn1[C]=O	97.7
C-O	CC[CH]F + Cc1nnnn1C([O])=O	98.9
C-H	C[CH]C(F)OC(=O)n1nnnc1C + [H] (hydrogen atom)	100.9
C-H	[CH2]CC(F)OC(=O)n1nnnc1C + [H] (hydrogen atom)	102.2
C-H	CC[C](F)OC(=O)n1nnnc1C + [H] (hydrogen atom)	102.8
C-C	CCC(F)OC(=O)n1[c]nnn1 + [CH3] (methyl radical)	117.2
C-F	CC[CH]OC(=O)n1nnnc1C + [F] (fluorine atom)	117.4

N#CC#CC1(Cl)CCCC1(N)C(F)F

bond	radicals formed	bond dissociation enthalpy (kcal/mol)
C-Cl	N#CC#C[C]1CCCC1(N)C(F)F + [Cl] (chlorine atom)	66.7
C-N	N#CC#CC1(Cl)CCC[C]1C(F)F + [NH2] (amino radical)	85.9
C-H	N#CC#CC1(Cl)[CH]CCC1(N)C(F)F + [H] (hydrogen atom)	97.1
C-H	N#CC#CC1(Cl)C[CH]CC1(N)C(F)F + [H] (hydrogen atom)	97.7
C-H	N#CC#CC1(Cl)CC[CH]C1(N)C(F)F + [H] (hydrogen atom)	98.8
C-H	N#CC#CC1(Cl)CCCC1(N)[C](F)F + [H] (hydrogen atom)	102.4
N-H	N#CC#CC1(Cl)CCCC1([NH])C(F)F + [H] (hydrogen atom)	103.7
C-C	[C]#CC#N + NC1(C(F)F)CCC[C]1Cl	121.5
C-F	N#CC#CC1(Cl)CCCC1(N)[CH]F + [F] (fluorine atom)	121.6
C-C	[C]#N + [C]#CC1(Cl)CCCC1(N)C(F)F	152.7